Computed geometry and vibrations (isolated molecules, Å, at the energy minimum)

CC[C@@H]1N[C@@H]2OCC[C@]2(Cl)S1, C7H12ClNOS:

Vibrational wavenumbers, cm⁻¹: 52, 92, 147, 177, 195, 211, 232, 245, 312, 351, 399, 424, 475, 514, 636, 640, 691, 738, 765, 812, 865, 884, 891, 939, 965, 1003, 1014, 1068, 1092, 1115, 1134, 1138, 1153, 1201, 1228, 1234, 1251, 1292, 1308, 1333, 1354, 1385, 1395, 1410, 1432, 1484, 1484, 1492, 1503, 1516, 1530, 3038, 3047, 3049, 3064, 3070, 3076, 3103, 3114, 3120, 3134, 3139, 3551
Zero-point energy: 119.7 kcal/mol
Entropy at 298.15 K (vibrations below 60 cm^-1 counted as 60): 429.0 J/(mol K)
Rotational constants (GHz): 1.381, 0.672, 0.591

23
CC[C@@H]1N[C@@H]2OCC[C@]2(Cl)S1
H -2.0981 0.5698 0.8419
H 2.2872 -0.8861 1.9426
C -0.7082 0.7170 -1.5911
H 2.3184 -2.5780 1.4404
H -2.1175 2.3471 0.8913
C 0.4274 -1.5762 1.0943
H 2.0292 0.1749 -1.1842
S -0.8412 -1.0543 -1.3255
C -1.6947 1.4785 0.3920
H 0.9077 2.0717 -1.0136
N 1.3687 0.1502 -0.4191
C 0.7318 -1.1483 -0.3335
C -1.9249 1.4893 -1.1126
H -0.1850 -0.8069 1.5625
Cl -0.2650 1.1198 -3.2825
O -0.2743 1.5033 0.5789
C 0.4026 1.1872 -0.6215
H -1.8761 2.5033 -1.5091
C 1.7013 -1.8016 1.8950
H -0.1658 -2.4919 1.0568
H 1.3761 -1.8885 -0.8073
H -2.8668 1.0341 -1.4070
H 1.4673 -2.1143 2.9112

CC[C@@H]1N[C@H]2OCC[C@@]2(Cl)S1, C7H12ClNOS:

Vibrational wavenumbers, cm⁻¹: 46, 91, 136, 168, 198, 208, 241, 251, 326, 356, 388, 419, 497, 519, 606, 633, 670, 705, 786, 827, 864, 881, 920, 947, 979, 1006, 1044, 1075, 1104, 1123, 1131, 1144, 1172, 1182, 1227, 1249, 1270, 1300, 1302, 1323, 1335, 1390, 1397, 1406, 1423, 1486, 1490, 1490, 1509, 1513, 1530, 3033, 3041, 3045, 3070, 3073, 3074, 3088, 3116, 3118, 3126, 3142, 3507
Zero-point energy: 119.7 kcal/mol
Entropy at 298.15 K (vibrations below 60 cm^-1 counted as 60): 429.8 J/(mol K)
Rotational constants (GHz): 1.259, 0.679, 0.578

23
CC[C@@H]1N[C@H]2OCC[C@@]2(Cl)S1
H -1.1347 -0.8084 0.5880
C -0.3471 -2.3140 -0.7345
H 1.6463 2.3443 1.5908
C -0.4512 1.3632 -0.8588
S 1.2165 -0.2938 0.4162
C 0.9780 1.3656 -0.2473
C 0.0370 -3.2921 0.3654
H -1.3251 -2.5736 -1.1449
Cl 2.1992 1.7534 -1.4983
H -0.9823 3.1159 1.7331
H 0.3784 -2.3601 -1.5501
H -0.5103 2.0403 -1.7119
H -0.3520 -0.1792 -2.1370
C -0.4306 -0.8875 -0.2393
N -0.8236 0.0405 -1.2661
O -1.2914 1.8085 0.1855
C -0.5267 2.2165 1.3262
H -0.6647 -3.2351 1.1974
H 1.0345 -3.0798 0.7496
H 0.9780 3.4206 0.3453
C 0.8880 2.4432 0.8190
H -0.5507 1.4261 2.0786
H 0.0345 -4.3145 -0.0068

CC[C@@H]1N[C@H]2OCC[C@]2(Cl)S1, C7H12ClNOS:

Vibrational wavenumbers, cm⁻¹: 64, 114, 150, 157, 206, 218, 246, 273, 312, 364, 396, 422, 497, 535, 565, 596, 668, 699, 807, 830, 858, 882, 928, 937, 995, 1011, 1042, 1067, 1092, 1106, 1130, 1168, 1173, 1199, 1220, 1240, 1252, 1303, 1312, 1332, 1341, 1385, 1388, 1420, 1420, 1487, 1490, 1500, 1508, 1516, 1526, 2989, 3037, 3045, 3068, 3081, 3082, 3098, 3114, 3123, 3125, 3155, 3498
Zero-point energy: 119.7 kcal/mol
Entropy at 298.15 K (vibrations below 60 cm^-1 counted as 60): 425.7 J/(mol K)
Rotational constants (GHz): 1.537, 0.623, 0.571

23
CC[C@@H]1N[C@H]2OCC[C@]2(Cl)S1
O 1.4380 -1.7682 -1.0801
C -1.9259 1.1573 -0.6918
H -3.7468 2.0631 0.0390
C 1.2304 -0.3079 0.7183
C 1.9358 -2.4669 0.0846
Cl 2.8280 0.4579 0.3335
H -2.1548 1.3610 -1.7392
N 0.3047 0.3429 -1.4096
H 1.1959 0.7504 -1.6740
H -2.4906 1.9146 1.2614
C -2.6739 2.1286 0.2087
H 0.5882 -2.0505 1.7696
H 3.0170 -2.5219 -0.0117
S 0.0615 0.9016 1.2799
H -0.0965 2.2839 -0.7530
C 0.5796 -0.7917 -0.5820
H -2.3662 3.1566 0.0144
C -0.4196 1.2658 -0.5438
C 1.5108 -1.6581 1.3440
H -0.3811 -1.2354 -0.2900
H 2.2817 -1.6414 2.1076
H -2.2362 0.1315 -0.4872
H 1.5201 -3.4732 0.1013

CC[C@@H]1NC[C@H](B(O)OC(=O)Oc2c([N+](=O)[O-])ccc(O)c2Cl)S1, C12H14BClN2O7S:

Vibrational wavenumbers, cm⁻¹: 14, 20, 29, 46, 50, 63, 75, 85, 95, 112, 121, 135, 171, 180, 197, 214, 238, 266, 274, 293, 305, 322, 337, 341, 374, 388, 419, 431, 462, 474, 502, 524, 527, 586, 590, 606, 610, 637, 655, 703, 725, 740, 752, 767, 783, 791, 799, 814, 842, 852, 874, 898, 918, 951, 980, 982, 1003, 1042, 1056, 1078, 1087, 1103, 1126, 1146, 1158, 1174, 1176, 1232, 1235, 1249, 1257, 1274, 1299, 1317, 1334, 1343, 1351, 1364, 1375, 1385, 1407, 1421, 1465, 1489, 1490, 1500, 1504, 1510, 1514, 1520, 1586, 1645, 1655, 1807, 3031, 3038, 3052, 3054, 3080, 3098, 3108, 3113, 3123, 3220, 3236, 3515, 3732, 3758
Zero-point energy: 174.1 kcal/mol
Entropy at 298.15 K (vibrations below 60 cm^-1 counted as 60): 673.6 J/(mol K)
Rotational constants (GHz): 0.365, 0.126, 0.105

38
CC[C@@H]1NC[C@H](B(O)OC(=O)Oc2c([N+](=O)[O-])ccc(O)c2Cl)S1
H 0.6534 -2.2034 1.1462
O -2.6303 2.7693 -5.0644
B 0.9138 1.7412 1.8125
N 0.3066 -1.1664 -2.4142
H -1.3200 1.1468 3.4421
H -1.4066 0.8170 -6.1838
C 1.9426 -3.4757 2.3140
C -1.9386 1.8381 -4.3891
H 2.8321 -2.8612 2.1768
H -0.2041 -3.2858 2.2456
O -1.0986 0.8878 -0.9537
C -0.5988 -0.1556 -4.4462
C -0.4790 0.4969 3.6806
H 1.7953 2.8431 0.5066
O 0.7391 2.1965 -0.9907
C -1.8289 1.8580 -2.9965
C -1.3157 0.8210 -5.1085
C -0.4803 -0.1212 -3.0622
N -0.6592 -0.7915 3.0345
Cl -2.6045 3.1144 -2.1153
C -1.0994 0.8850 -2.3259
H 0.6151 -1.9498 4.1816
H 1.2801 1.7689 4.0028
O 1.8217 2.6600 1.4553
C 0.8643 1.1141 3.2395
C -0.0417 1.5144 -0.3852
H 1.9877 -3.9203 3.3085
O -0.0697 1.2547 0.9056
C 0.5574 -1.5435 3.1708
H 1.9788 -4.2809 1.5828
S 1.9829 -0.3321 3.0402
O 0.4645 -2.2066 -3.0348
C 0.6773 -2.6487 2.1438
O 0.7709 -0.9386 -1.3049
H -0.8371 -0.6395 2.0481
H -2.9941 3.4066 -4.4379
H -0.4611 0.3427 4.7600
H -0.1159 -0.9559 -4.9843

CC[C@@H]1NC[C@@H]([C@@H](C)c2cc3c(nnn3CO)nc2/C=N\O)N1, C14H21N7O2:

Vibrational wavenumbers, cm⁻¹: 22, 24, 36, 41, 54, 57, 105, 114, 136, 148, 154, 176, 184, 193, 200, 227, 234, 250, 286, 299, 336, 354, 375, 411, 421, 434, 455, 475, 484, 506, 547, 576, 637, 652, 661, 694, 704, 731, 761, 787, 802, 809, 813, 831, 838, 862, 878, 888, 908, 932, 935, 952, 976, 979, 1006, 1022, 1031, 1043, 1071, 1088, 1094, 1110, 1115, 1125, 1133, 1152, 1168, 1183, 1192, 1219, 1252, 1260, 1282, 1302, 1314, 1319, 1327, 1340, 1346, 1349, 1371, 1382, 1389, 1396, 1404, 1411, 1416, 1421, 1423, 1438, 1449, 1450, 1484, 1498, 1500, 1503, 1506, 1506, 1513, 1517, 1517, 1555, 1618, 1623, 1661, 3005, 3018, 3020, 3040, 3046, 3047, 3078, 3081, 3083, 3119, 3120, 3121, 3133, 3136, 3147, 3190, 3252, 3333, 3471, 3511, 3829
Zero-point energy: 230.0 kcal/mol
Entropy at 298.15 K (vibrations below 60 cm^-1 counted as 60): 642.0 J/(mol K)
Rotational constants (GHz): 0.329, 0.159, 0.121

44
CC[C@@H]1NC[C@@H]([C@@H](C)c2cc3c(nnn3CO)nc2/C=N\O)N1
H 2.9328 -0.1241 -4.6005
N -1.2082 -2.7380 4.0662
H 1.6603 2.6085 -4.0397
H 3.2107 1.3408 -5.5485
H 0.8325 1.2620 -4.8033
N 0.6519 -1.6218 4.0698
C -3.1947 -0.4136 0.3697
H 2.9505 -2.8074 3.6508
H 1.0859 0.4465 2.0260
C 2.0021 -1.3563 4.5031
C 1.6218 1.5197 -4.0888
C -0.6339 0.6601 -1.3173
C 2.9578 0.9627 -4.5596
H -0.6225 1.7949 -3.0191
C -2.0736 -0.6356 1.2876
H 2.0153 1.2033 -2.0051
H 2.1484 -0.2806 4.5489
C 1.2189 0.9982 -2.7285
N -0.0672 -2.6198 4.6550
N -4.3173 -1.0471 0.2680
O 2.9587 -1.8478 3.6109
N -0.0094 1.6369 -2.2288
C -0.8630 0.1378 1.1816
C -0.0579 -1.0930 3.0434
H -3.8041 -2.1696 1.7227
C -0.6121 1.1984 0.1226
H -2.5372 2.2450 0.1878
O -4.5690 -2.0847 1.1088
H -1.3233 2.8764 1.2909
C 0.1569 -0.1041 2.0843
H 0.4220 -0.6858 -3.5074
H 2.0833 -1.7899 5.4983
N 0.9991 -0.4456 -2.7063
H -3.1206 0.3897 -0.3425
N -2.2525 -1.5930 2.2022
C -1.2508 -1.8070 3.0549
H -1.1823 3.1847 -0.4455
H -0.3835 -1.5347 -1.5338
H -1.6580 0.4787 -1.6413
C -1.4738 2.4479 0.3005
H 0.9075 -0.7286 -0.6464
H 3.7559 1.2506 -3.8757
H 0.4251 1.5147 0.2714
C 0.2174 -0.6293 -1.4873

CC[C@@H]1NC[C@@](CO)([N+](=O)[O-])S1, C6H12N2O3S:

Vibrational wavenumbers, cm⁻¹: 42, 55, 109, 134, 144, 185, 204, 232, 250, 329, 350, 369, 400, 420, 446, 459, 542, 555, 610, 680, 727, 799, 816, 853, 880, 888, 928, 1010, 1035, 1059, 1072, 1091, 1107, 1137, 1183, 1196, 1222, 1260, 1274, 1314, 1342, 1352, 1384, 1401, 1407, 1412, 1419, 1484, 1488, 1499, 1505, 1513, 1518, 1602, 3039, 3043, 3072, 3077, 3083, 3097, 3115, 3126, 3129, 3149, 3540, 3822
Zero-point energy: 122.9 kcal/mol
Entropy at 298.15 K (vibrations below 60 cm^-1 counted as 60): 457.9 J/(mol K)
Rotational constants (GHz): 1.462, 0.571, 0.531

24
CC[C@@H]1NC[C@@](CO)([N+](=O)[O-])S1
N -1.6708 -0.5908 -1.9380
O -0.7816 2.0833 -2.5926
C -1.0773 1.7191 -1.2624
H 0.6792 -1.1542 3.6676
S -1.1595 -0.2172 0.6906
H 0.8763 -0.3411 -2.2897
C 0.6840 -0.1432 -1.2391
O -2.6566 -0.0548 -2.4229
C 0.4826 -1.1128 0.8906
H 1.5916 0.6599 1.3702
H -1.5254 1.8059 -3.1340
C -0.7899 0.2466 -1.0052
H -0.4122 2.2852 -0.6134
O -1.3416 -1.7471 -2.1405
C 1.4046 -0.3236 1.8049
C 0.8510 -0.1778 3.2134
H -2.1056 1.9574 -0.9948
H 2.3576 -0.8552 1.8257
H 1.2882 0.7114 -0.9369
N 1.0168 -1.2984 -0.4316
H 0.5770 -2.1046 -0.8562
H -0.0932 0.3661 3.2115
H 1.5479 0.3667 3.8471
H 0.2569 -2.0807 1.3355